## Calculated geometry (isolated molecules, Å, at the energy minimum)

### CN(C)CNCC(F)(F)F, C5H11F3N2

Rotational constants (GHz): 2.680, 0.646, 0.609

21
CN(C)CNCC(F)(F)F C5H11F3N2
F 1.204 0.611 -3.656
N -0.481 0.499 1.017
H 0.192 -1.990 -0.944
H -2.234 -0.564 0.648
F 1.707 -1.336 -2.872
H -0.372 0.815 -1.552
N -0.174 -1.075 -0.732
H 1.116 1.643 1.731
F 2.200 0.435 -1.753
H -0.794 -0.511 -2.641
H -2.408 0.811 1.751
C -1.764 -0.017 1.461
C 0.368 -0.560 0.512
C 1.261 -0.115 -2.535
H 1.375 -0.146 0.413
H 0.411 0.561 2.952
C 0.184 1.211 2.092
H -0.458 2.018 2.441
H 0.422 -1.409 1.211
C -0.096 -0.190 -1.868
H -1.657 -0.693 2.323

### COC(=O)c1cccc(CCCl)c1, C10H11ClO2

Rotational constants (GHz): 1.532, 0.277, 0.241

24
COC(=O)c1cccc(CCCl)c1 C10H11ClO2
O -1.616 -2.078 -1.086
H 0.418 -0.520 3.327
H 0.189 -1.542 0.531
C 2.100 -0.240 1.994
H 0.807 3.121 -0.971
C 1.288 0.287 0.842
H 1.195 1.064 3.467
H -2.565 -2.106 -3.496
C -1.429 -0.941 -1.445
C 0.335 -0.515 0.222
H -3.804 -1.545 -2.364
H -3.506 -0.634 -3.871
H 2.275 -1.309 1.878
C -0.442 -0.019 -0.822
C -3.056 -1.228 -3.085
H -0.882 1.672 -2.066
Cl 2.326 -0.588 4.690
H 3.071 0.252 2.031
C 1.369 0.004 3.303
C -0.277 1.295 -1.256
H 2.187 2.234 0.871
O -2.096 -0.371 -2.459
C 1.445 1.602 0.401
C 0.669 2.103 -0.638

### C[C@@H]1CO[C@@H](C(=O)Oc2cnon2)C1, C8H10N2O4

Rotational constants (GHz): 1.917, 0.325, 0.313

24
C[C@@H]1CO[C@@H](C(=O)Oc2cnon2)C1 C8H10N2O4
H -1.894 3.416 0.222
H -0.950 3.523 1.709
H -0.096 1.203 1.321
N -0.430 -4.120 -0.210
O 1.599 -0.768 0.337
C 0.427 -3.143 -0.198
H -2.275 2.369 1.592
N 1.445 -4.779 0.863
C -0.504 1.788 0.495
C 0.733 -0.830 -0.481
C 0.120 0.322 -1.254
C 0.656 2.374 -0.304
O 1.013 1.404 -1.300
C -1.461 2.834 1.037
H -1.748 1.379 -1.228
H 2.512 -3.004 0.680
O 0.194 -5.142 0.446
H -0.091 -0.019 -2.266
O 0.094 -1.995 -0.836
H 0.356 3.292 -0.816
H -1.718 0.036 -0.075
H 1.531 2.578 0.310
C 1.611 -3.548 0.476
C -1.123 0.831 -0.521

### CC/C=C/C(=O)Cc1ccc([N+](=O)[O-])cc1, C12H13NO3

Rotational constants (GHz): 0.775, 0.281, 0.234

29
CC/C=C/C(=O)Cc1ccc([N+](=O)[O-])cc1 C12H13NO3
C -0.984 0.947 1.825
H -2.913 1.440 -1.096
C -1.787 1.644 0.737
H -1.006 -1.162 -2.906
H -1.659 -1.032 0.218
C 3.022 0.213 0.532
H 0.387 -1.412 1.846
H -3.373 -0.595 -2.296
C 2.281 -0.845 1.032
C -2.228 -0.468 -0.514
H 2.722 -1.827 1.091
H -0.975 1.623 2.679
C 2.507 1.497 0.435
H -2.083 -2.509 -3.282
O 4.829 -1.175 0.184
H -1.062 -2.569 -1.847
O 5.037 0.917 -0.335
H 3.122 2.289 0.039
H -3.447 -2.022 -1.274
C 0.979 -0.599 1.447
C 0.429 0.680 1.366
O -1.918 2.853 0.761
C 1.205 1.723 0.855
N 4.401 -0.034 0.093
H 0.782 2.716 0.786
H -1.459 0.015 2.128
C -2.777 -1.250 -1.661
C -2.364 0.855 -0.367
C -1.666 -1.912 -2.474